**Computed enthalpies of homolysis of C#CCC=NCCC (gas phase, 298.15 K, ±1.9 kJ/mol)**

bond	radicals formed	enthalpy of homolysis (kJ/mol)
C-N	C#CCC=[N] + [CH2]CC	319
C-C	C#C[CH2] + [CH]=NCCC	326
C-C	C#CCC=N[CH2] + [CH2]C (ethyl radical)	326
C-H	C#C[CH]C=NCCC + [H] (hydrogen atom)	338
C-H	C#CCC=N[CH]CC + [H] (hydrogen atom)	362
C-C	C#CCC=NC[CH2] + [CH3] (methyl radical)	377
C-H	C#CC[C]=NCCC + [H] (hydrogen atom)	411
C-H	C#CCC=NC[CH]C + [H] (hydrogen atom)	418
C-H	C#CCC=NCC[CH2] + [H] (hydrogen atom)	425
C-C	[C]#C + [CH2]C=NCCC	472
C-H	[C]#CCC=NCCC + [H] (hydrogen atom)	558